**Bonds broken and formed (computed, isolated molecules, 298.15 K, bond dissociation enthalpies in kcal/mol, machine-learned potential, ±0.5 kcal/mol)**

CCC=NOC(=O)CC(=O)O + hydrogen fluoride, F -> CCF + C=NOC(=O)CC(=O)O; broken C-C in CCC=NOC(=O)CC(=O)O 98.3, F-H in hydrogen fluoride, F 136.3; formed C-F in CCF 113.1, C-H in C=NOC(=O)CC(=O)O 105.5; ΔH 234.6 - 218.6 = 16.0 kcal/mol

COC(=O)C=NOC(=O)Cc1ccc(OC)cc1 + chloromethane, CCl -> methane, C + COC(=O)C=NOC(=O)Cc1ccc(OC)cc1Cl; broken H-C in COC(=O)C=NOC(=O)Cc1ccc(OC)cc1 113.8, C-Cl in chloromethane, CCl 83.6; formed H-C in methane, C 104.7, C-Cl in COC(=O)C=NOC(=O)Cc1ccc(OC)cc1Cl 97.5; ΔH 197.4 - 202.2 = -4.8 kcal/mol

COC=NOC(=O)CB(O)O + water, O -> COC=NO + O=C(O)CB(O)O; broken N-O in COC=NOC(=O)CB(O)O 54.9, O-H in water, O 118.6; formed N-O in COC=NO 62.7, O-H in O=C(O)CB(O)O 110.9; ΔH 173.5 - 173.6 = -0.1 kcal/mol